**Vibrations of C#C[C@@H](C=C)N/C=C\c1ccc(N)cc1, C13H14N2, calculated (gas phase, harmonic)**

Vibrational wavenumbers, cm⁻¹: 24, 32, 55, 77, 102, 146, 157, 192, 225, 268, 273, 293, 352, 384, 403, 418, 452, 487, 536, 552, 600, 637, 646, 653, 657, 661, 693, 722, 746, 761, 808, 836, 842, 866, 902, 949, 959, 961, 983, 994, 1019, 1033, 1088, 1109, 1134, 1145, 1150, 1200, 1228, 1265, 1304, 1316, 1320, 1337, 1348, 1357, 1430, 1449, 1457, 1495, 1560, 1623, 1656, 1673, 1695, 1702, 2167, 3030, 3154, 3166, 3168, 3168, 3175, 3184, 3187, 3188, 3249, 3461, 3525, 3562, 3663
Zero-point energy: 624.7 kJ/mol
Entropy at 298.15 K (vibrations below 60 cm^-1 counted as 60): 508.4 J/(mol K)
Rotational constants (GHz): 1.088, 0.279, 0.259